Computed conformers (gas phase, atoms numbered as in the SMILES, hydrogens last, machine-learned potential, ±0.004 eV):

C=CC/C=C/OCc1ccc(C)cc1

conformer: shape | relative energy (eV)
1: C1-C2-C3-C4 8°; C2-C3-C4-C5 -116°; C4-C5-O6-C7 -3°; C5-O6-C7-C8 -69°; O6-C7-C8-C9 -35° | 0.000
2: C1-C2-C3-C4 -119°; C2-C3-C4-C5 -119°; C4-C5-O6-C7 0°; C5-O6-C7-C8 -72°; O6-C7-C8-C9 144° | 0.039
3: C1-C2-C3-C4 -118°; C2-C3-C4-C5 -116°; C4-C5-O6-C7 -2°; C5-O6-C7-C8 74°; O6-C7-C8-C9 -148° | 0.040
4: C1-C2-C3-C4 -117°; C2-C3-C4-C5 -118°; C4-C5-O6-C7 1°; C5-O6-C7-C8 178°; O6-C7-C8-C9 122° | 0.045
5: C1-C2-C3-C4 -8°; C2-C3-C4-C5 116°; C4-C5-O6-C7 -1°; C5-O6-C7-C8 -178°; O6-C7-C8-C9 -130° | 0.052

C=CC/C=C/OCc1ccc(N)cc1

1: C1-C2-C3-C4 8°; C2-C3-C4-C5 -115°; C4-C5-O6-C7 -3°; C5-O6-C7-C8 -69°; O6-C7-C8-C9 -38° | 0.000
2: C1-C2-C3-C4 8°; C2-C3-C4-C5 -115°; C4-C5-O6-C7 -4°; C5-O6-C7-C8 -69°; O6-C7-C8-C9 -38° | 0.003
3: C1-C2-C3-C4 -118°; C2-C3-C4-C5 -118°; C4-C5-O6-C7 -2°; C5-O6-C7-C8 -178°; O6-C7-C8-C9 -128° | 0.042
4: C1-C2-C3-C4 -120°; C2-C3-C4-C5 -119°; C4-C5-O6-C7 0°; C5-O6-C7-C8 -73°; O6-C7-C8-C9 -39° | 0.043
5: C1-C2-C3-C4 8°; C2-C3-C4-C5 -115°; C4-C5-O6-C7 -2°; C5-O6-C7-C8 -179°; O6-C7-C8-C9 -120° | 0.045

C=CC/C=C\OCc1ccc(N)cc1

1: C1-C2-C3-C4 -10°; C2-C3-C4-C5 108°; C4-C5-O6-C7 -156°; C5-O6-C7-C8 65°; O6-C7-C8-C9 -143° | 0.000
2: C1-C2-C3-C4 11°; C2-C3-C4-C5 -110°; C4-C5-O6-C7 153°; C5-O6-C7-C8 -66°; O6-C7-C8-C9 144° | 0.000
3: C1-C2-C3-C4 -119°; C2-C3-C4-C5 -120°; C4-C5-O6-C7 167°; C5-O6-C7-C8 -67°; O6-C7-C8-C9 137° | 0.024
4: C1-C2-C3-C4 -120°; C2-C3-C4-C5 -123°; C4-C5-O6-C7 174°; C5-O6-C7-C8 -68°; O6-C7-C8-C9 -30° | 0.030
5: C1-C2-C3-C4 8°; C2-C3-C4-C5 -112°; C4-C5-O6-C7 177°; C5-O6-C7-C8 67°; O6-C7-C8-C9 -129° | 0.032

C=CC/C=C\OCc1ccccc1

1: C1-C2-C3-C4 9°; C2-C3-C4-C5 -109°; C4-C5-O6-C7 156°; C5-O6-C7-C8 -69°; O6-C7-C8-C9 -28° | 0.000
2: C1-C2-C3-C4 119°; C2-C3-C4-C5 117°; C4-C5-O6-C7 -149°; C5-O6-C7-C8 69°; O6-C7-C8-C9 -135° | 0.025
3: C1-C2-C3-C4 -122°; C2-C3-C4-C5 107°; C4-C5-O6-C7 -158°; C5-O6-C7-C8 71°; O6-C7-C8-C9 -158° | 0.026
4: C1-C2-C3-C4 -120°; C2-C3-C4-C5 -124°; C4-C5-O6-C7 -174°; C5-O6-C7-C8 -68°; O6-C7-C8-C9 137° | 0.036
5: C1-C2-C3-C4 -118°; C2-C3-C4-C5 -117°; C4-C5-O6-C7 -178°; C5-O6-C7-C8 -177°; O6-C7-C8-C9 44° | 0.065